## Computed vibrations (isolated molecules, harmonic)

### O=C/C=C/C=C\[SiH3], C5H8OSi

Vibrational wavenumbers, cm⁻¹: 54, 85, 95, 153, 218, 234, 372, 405, 440, 591, 637, 653, 771, 778, 872, 951, 959, 972, 989, 1015, 1036, 1081, 1149, 1219, 1275, 1325, 1397, 1422, 1602, 1675, 1743, 2256, 2257, 2265, 2927, 3123, 3146, 3165, 3183
Zero-point energy: 3.006 eV
Entropy at 298.15 K (vibrations below 60 cm^-1 counted as 60): 388.4 J/(mol K)
Rotational constants (GHz): 7.016, 0.720, 0.658

### CCOc1ccc(N)cc1C#N, C9H10N2O

Vibrational wavenumbers, cm⁻¹: 54, 99, 107, 138, 164, 168, 233, 252, 316, 347, 354, 399, 404, 480, 491, 539, 603, 628, 664, 728, 735, 793, 819, 845, 889, 943, 945, 960, 1085, 1116, 1143, 1158, 1185, 1189, 1272, 1311, 1316, 1324, 1338, 1405, 1435, 1479, 1493, 1510, 1528, 1550, 1636, 1660, 1677, 2281, 3014, 3055, 3058, 3137, 3144, 3179, 3190, 3225, 3563, 3663
Zero-point energy: 4.799 eV
Entropy at 298.15 K (vibrations below 60 cm^-1 counted as 60): 442.3 J/(mol K)
Rotational constants (GHz): 1.487, 0.637, 0.449

### CC(C)[C@@H]1C=C1Cc1ccccc1, C13H16

Vibrational wavenumbers, cm⁻¹: 34, 41, 52, 72, 138, 206, 226, 236, 276, 296, 325, 346, 388, 410, 472, 485, 511, 602, 628, 708, 710, 733, 780, 830, 836, 859, 911, 925, 928, 942, 970, 980, 988, 1005, 1019, 1049, 1050, 1075, 1100, 1153, 1158, 1172, 1180, 1199, 1205, 1225, 1253, 1312, 1319, 1339, 1349, 1365, 1399, 1408, 1419, 1475, 1489, 1492, 1496, 1509, 1515, 1533, 1634, 1654, 1813, 3018, 3021, 3023, 3034, 3036, 3082, 3092, 3098, 3105, 3110, 3171, 3173, 3187, 3196, 3208, 3270
Zero-point energy: 6.821 eV
Entropy at 298.15 K (vibrations below 60 cm^-1 counted as 60): 470.9 J/(mol K)
Rotational constants (GHz): 1.277, 0.549, 0.463

### CCCc1cc(S)nc(C(F)F)c1, C9H11F2NS

Vibrational wavenumbers, cm⁻¹: 10, 25, 72, 81, 132, 153, 171, 211, 242, 246, 278, 298, 331, 344, 416, 453, 554, 575, 631, 654, 738, 750, 771, 870, 875, 897, 904, 914, 921, 999, 1008, 1066, 1094, 1100, 1120, 1127, 1173, 1219, 1246, 1283, 1301, 1325, 1333, 1379, 1385, 1396, 1419, 1460, 1480, 1494, 1503, 1508, 1517, 1607, 1650, 2720, 3032, 3038, 3043, 3068, 3092, 3113, 3122, 3132, 3183, 3201
Zero-point energy: 5.049 eV
Entropy at 298.15 K (vibrations below 60 cm^-1 counted as 60): 486.0 J/(mol K)
Rotational constants (GHz): 0.651, 0.485, 0.297